Electron affinities of radicals (calculated, gas phase, 298.15 K, from a machine-learned potential, ±3 kJ/mol)

radical: anion | electron affinity (kJ/mol)
CCC[N]C(=O)c1cccc(C(C)=O)c1: CCC[N-]C(=O)c1cccc(C(C)=O)c1 | 307.0
[CH2]C(=O)c1cccc(C(=O)NCCC)c1: [CH2-]C(=O)c1cccc(C(=O)NCCC)c1 | 225.8
C=CCC(C=C)[N]C=Cc1ccc(Cl)cc1: C=CCC(C=C)[N-]C=Cc1ccc(Cl)cc1 | 186.4